## Electron affinities of radicals, calculated (gas phase, 298.15 K, from a machine-learned potential, ±2 kJ/mol)

| radical | anion | electron affinity (kJ/mol) |
| --- | --- | --- |
| [O]C(=O)CC(O)CC1CC1 | O=C([O-])CC(O)CC1CC1 | 374 |
| O=C(O)[CH]C(O)CC1CC1 | O=C(O)[CH-]C(O)CC1CC1 | 209 |